## Reaction energies, calculated (isolated molecules, 298.15 K, machine-learned potential, ±0.6 kcal/mol)

| reaction | type | reaction enthalpy (kcal/mol) |
| --- | --- | --- |
| C#CC(C)(C)COC(C)=O + [H][H] (hydrogen) → C=CC(C)(C)COC(C)=O | hydrogenation of the C#C bond to C=C | -40.7 |
| C#CC(C)(C)COC(C)=O + ClCl (chlorine) → C#CC(C)(C)COC(=O)CCl + Cl (hydrogen chloride) | chlorination of a saturated carbon | -23.1 |
| C#CC(C)(C)CS + [H][H] (hydrogen) → C=CC(C)(C)CS | hydrogenation of the C#C bond to C=C | -40.1 |
| C#CC(C)(C)CS + ClCl (chlorine) → C#CC(C)(CS)CCl + Cl (hydrogen chloride) | chlorination of a saturated carbon | -27.8 |
| C#CC(C)(C)Cc1ccccc1 + ClCl (chlorine) → C#CC(C)(C)Cc1ccccc1Cl + Cl (hydrogen chloride) | chlorination of the aromatic ring | -29.7 |
| C#CC(C)(C)Cc1ccccc1 + [H][H] (hydrogen) → C=CC(C)(C)Cc1ccccc1 | hydrogenation of the C#C bond to C=C | -40.0 |
| C#CCC(C)(C)Br + Cl (hydrogen chloride) → C#CCC(C)(C)Cl + Br (hydrogen bromide) | exchange of bromine for chlorine | 1.4 |
| C#CCC(C)(C)Br + ClCl (chlorine) → C#CCC(C)(Br)CCl + Cl (hydrogen chloride) | chlorination of a saturated carbon | -27.3 |
| C#CCC(C)(C)C#N + [H][H] (hydrogen) → C=CCC(C)(C)C#N | hydrogenation of the C#C bond to C=C | -40.6 |
| C#CCC(C)(C)C#N + ClCl (chlorine) → C#CC(Cl)C(C)(C)C#N + Cl (hydrogen chloride) | chlorination of a saturated carbon | -24.5 |
| C#CCC(C)(C)C(C)=O + CO (methanol) → C#CCC(C)(C)C(C)(O)OC | addition of methanol to the carbonyl group | -8.9 |
| C#CCC(C)(C)C(C)=O + ClCl (chlorine) → C#CCC(C)(C)C(=O)CCl + Cl (hydrogen chloride) | chlorination of a saturated carbon | -23.7 |
| C#CCC(C)(C)C(F)(F)F + C (methane) → C#CC (propyne) + CC(C)(C)C(F)(F)F | exchange of groups with methane | 1.3 |
| C#CCC(C)(C)C(F)(F)F + [H][H] (hydrogen) → C=CCC(C)(C)C(F)(F)F | hydrogenation of the C#C bond to C=C | -39.5 |
| C#CCC(C)(C)C1CC1 + C (methane) → C#CCC (ethylacetylene) + CC(C)C1CC1 (isopropylcyclopropane) | exchange of groups with methane | 4.5 |
| C#CCC(C)(C)C1CC1 + [H][H] (hydrogen) → C#CCC(C)(C)C(C)C | opening of the three-membered ring with hydrogen | -35.9 |